Tautomers (calculated, gas phase, 298.15 K, from a machine-learned potential, ±2 kJ/mol):

tautomer A: tautomer B | ΔH (A to B) (kJ/mol) | ΔG (A to B) (kJ/mol)
C#CC(=O)C(O)OCBr: C#CC(O)C(=O)OCBr | -41 | -41
C#CC(O)=C(O)OCBr: C#CC(O)C(=O)OCBr | -73 | -73
C#CC(=O)C(O)OCC: C#CC(O)C(=O)OCC | -59 | -58
C#CC(O)=C(O)OCC: C#CC(O)C(=O)OCC | -85 | -84
C#CC(=O)C(O)OCC#N: C#CC(O)C(=O)OCC#N | -45 | -46
C#CC(O)=C(O)OCC#N: C#CC(O)C(=O)OCC#N | -77 | -77
C#CC(=O)C(O)OCC(=O)OC: C#CC(O)C(=O)OCC(=O)OC | -60 | -61
C#CC(O)=C(O)OCC(=O)OC: C#CC(O)C(=O)OCC(=O)OC | -77 | -79
C#CC(=O)C(O)OC=C(O)OC: C#CC(O)C(=O)OCC(=O)OC | -159 | -161
C#CC(O)=C(O)OC=C(O)OC: C#CC(O)C(=O)OCC(=O)OC | -187 | -188
C#CC(O)=C(O)OCC(C)C: C#CC(O)C(=O)OCC(C)C | -87 | -87
C#CC(=O)C(O)OCC(C)C: C#CC(O)C(=O)OCC(C)C | -60 | -59
C#CC(=O)C(O)OCC(N)=O: C#CC(O)C(=O)OCC(N)=O | -53 | -54
C#CC(=O)C(O)OCC(=N)O: C#CC(O)C(=O)OCC(N)=O | -103 | -105
C#CC(O)=C(O)OCC(=N)O: C#CC(O)C(=O)OCC(N)=O | -141 | -141
C#CC(O)C(=O)OC=C(N)O: C#CC(O)C(=O)OCC(N)=O | -104 | -104
C#CC(=O)C(O)OCC=C: C#CC(O)C(=O)OCC=C | -58 | -57
C#CC(O)=C(O)OCC=C: C#CC(O)C(=O)OCC=C | -82 | -81
C#CC(O)=C(O)OCCC: C#CC(O)C(=O)OCCC | -86 | -86
C#CC(=O)C(O)OCCC: C#CC(O)C(=O)OCCC | -60 | -58
C#CC(O)=C(O)OCCN: C#CC(O)C(=O)OCCN | -74 | -77
C#CC(=O)C(O)OCCN: C#CC(O)C(=O)OCCN | -57 | -56
C#CC(=O)C(O)OCCc1ccccc1: C#CC(O)C(=O)OCCc1ccccc1 | -57 | -58
C#CC(O)=C(O)OCCc1ccccc1: C#CC(O)C(=O)OCCc1ccccc1 | -86 | -87
C#CC(O)=C(O)OCN: C#CC(O)C(=O)OCN | -81 | -82
C#CC(=O)C(O)OCN: C#CC(O)C(=O)OCN | -58 | -58
C#CC(O)=C(O)OCOC(C)=O: C#CC(O)C(=O)OCOC(C)=O | -77 | -79
C#CC(O)C(=O)OCOC(=C)O: C#CC(O)C(=O)OCOC(C)=O | -107 | -109
C#CC(O)=C(O)OCOC(=C)O: C#CC(O)C(=O)OCOC(C)=O | -183 | -187
C#CC(=O)C(O)OCOC(C)=O: C#CC(O)C(=O)OCOC(C)=O | -52 | -51